A distorted molecule: calculated positions (Å) and forces (eV/Å, ±0.009); atoms in the order of the SMILES, hydrogens last

C[S@](=O)CCCO

Energy above the relaxed shape: 0.711 eV

atom x y z Fx Fy Fz
C1 1.921 -0.940 -0.362 -3.434 1.171 -0.191
S2 1.332 -0.071 1.127 -0.130 -1.934 1.679
O3 0.431 -1.072 1.893 1.065 1.354 -1.183
C4 0.327 1.232 0.464 1.459 -0.793 -3.831
C5 -0.649 0.877 -0.683 -2.070 0.482 2.197
C6 -1.836 -0.046 -0.209 2.709 0.333 1.630
O7 -1.368 -1.390 -0.090 -3.245 0.865 -4.147
H8 0.988 -1.384 -0.816 1.104 0.555 0.124
H9 2.422 -0.209 -0.964 0.327 0.060 -0.495
H10 2.505 -1.708 -0.001 1.557 -1.474 0.686
H11 -0.098 1.651 1.311 -0.980 1.048 1.399
H12 1.092 1.897 -0.023 -0.525 -0.182 0.898
H13 -0.191 0.440 -1.534 0.631 -0.428 -0.609
H14 -1.105 1.825 -0.999 0.168 -0.081 -0.026
H15 -2.575 0.023 -0.931 -1.459 -0.380 -1.421
H16 -2.271 0.348 0.747 0.456 -0.380 -0.616
H17 -0.889 -1.482 0.663 2.369 -0.216 3.906